Calculated positions (Å), relaxed molecules. Atoms in no particular order

{"atoms": ["H", "H", "C", "H", "O", "H", "H", "H", "H", "H", "H", "C", "C", "C", "O", "H", "H", "C", "C", "H", "C"],
 "positions": [[1.11, -0.879, 0.851], [-1.009, 0.41, -0.912], [-2.189, -2.373, -0.072], [-0.51, -2.01, -1.426], [-0.928, -2.634, 0.553], [0.566, 1.177, 1.971], [-2.903, -1.847, 0.551], [-0.511, 2.511, 0.157], [2.121, 1.32, 1.185], [1.012, 2.585, -0.721], [-1.305, -0.024, 0.777], [0.767, -0.048, 0.223], [-0.986, -1.674, -0.513], [1.047, 1.25, 0.995], [1.232, -0.181, -2.142], [0.85, 3.396, 0.833], [-2.585, -3.19, -0.661], [-0.707, -0.258, -0.105], [0.572, 2.505, 0.274], [2.719, 0.037, -0.813], [1.635, -0.073, -1.008]]}

Bonds of each atom but hydrogen, with their lengths:
C3: O5 1.431, H7 1.084, C13 1.460, H17 1.082
O5: C3 1.431, C13 1.436
C12: H1 1.097, C14 1.536, C18 1.525, C21 1.506
C13: C3 1.460, H4 1.083, O5 1.436, C18 1.500
C14: H6 1.091, H9 1.093, C12 1.536, C19 1.523
O15: C21 1.208
C18: H2 1.090, H11 1.091, C12 1.525, C13 1.500
C19: H8 1.089, H10 1.091, C14 1.523, H16 1.088
C21: C12 1.506, O15 1.208, H20 1.107

Double bond: O15=C21

SMILES: CC[C@H](C=O)C[C@@H]1CO1

Atoms in the order of the SMILES: C19, C14, C12, C21, O15, C18, C13, C3, O5


{"atoms": ["H", "H", "H", "C", "H", "H", "C", "H", "H", "H", "S", "H", "C", "O", "H", "H", "H", "P", "C", "H", "C", "C", "H", "C", "H", "O"],
 "positions": [[-0.272, 1.891, 1.648], [1.455, -1.686, 1.098], [0.914, 0.903, -2.48], [-1.707, -0.308, -2.204], [0.094, 0.689, -0.187], [-0.999, -1.914, 1.016], [-1.007, -0.829, 0.891], [-1.99, -0.547, 0.508], [0.816, -0.334, -3.752], [-1.662, 0.761, -1.982], [-0.983, -0.195, 2.591], [2.904, -0.016, 2.033], [2.164, 0.315, 1.289], [0.382, -0.406, 3.142], [2.044, -0.466, -2.503], [-1.167, 2.064, 3.179], [2.194, -0.992, -0.33], [-0.162, -1.175, -1.712], [1.5, -0.782, 0.492], [-1.845, -0.435, -3.279], [0.118, -0.395, -0.045], [1.017, -0.163, -2.695], [-2.068, 1.721, 1.681], [-1.134, 1.555, 2.219], [-2.573, -0.744, -1.711], [1.971, 1.492, 1.091]]}

Bonds of each atom but hydrogen, with their lengths:
C4: H10 1.093, P18 1.839, H20 1.091, H25 1.088
C7: H6 1.092, H8 1.092, S11 1.815, C21 1.526
S11: C7 1.815, O14 1.487, C24 1.795
C13: H12 1.100, C19 1.510, O26 1.209
O14: S11 1.487
P18: C4 1.839, C21 1.862, C22 1.839
C19: H2 1.089, C13 1.510, H17 1.096, C21 1.532
C21: H5 1.094, C7 1.526, P18 1.862, C19 1.532
C22: H3 1.092, H9 1.089, H15 1.088, P18 1.839
C24: H1 1.087, S11 1.795, H16 1.087, H23 1.091
O26: C13 1.209

Double bonds: S11=O14, C13=O26

SMILES: CP(C)[C@H](CC=O)C[S@](C)=O

Atoms in the order of the SMILES: C22, P18, C4, C21, C19, C13, O26, C7, S11, C24, O14


{"atoms": ["F", "C", "H", "H", "H", "O", "H", "C", "H", "N", "C", "H", "H", "H", "C", "C", "H", "H"],
 "positions": [[-2.318, -1.975, -1.55], [-1.497, -1.71, -0.46], [-2.145, -1.507, 0.393], [2.788, 2.056, 1.112], [1.327, 1.842, 2.101], [1.383, 1.411, -0.883], [-0.305, -0.05, 1.316], [1.248, 0.889, 0.203], [-2.186, 0.417, -1.662], [-1.485, 0.644, -0.969], [2.017, 1.354, 1.411], [-0.928, 1.398, -1.35], [-0.898, -2.602, -0.274], [-0.013, -0.753, -1.637], [0.289, -0.262, 0.422], [-0.627, -0.516, -0.761], [0.896, -1.147, 0.648], [2.457, 0.508, 1.938]]}

Bonds of each atom but hydrogen, with their lengths:
F1: C2 1.390
C2: F1 1.390, H3 1.090, H13 1.090, C16 1.508
O6: C8 1.212
C8: O6 1.212, C11 1.506, C15 1.514
N10: H9 1.012, H12 1.012, C16 1.458
C11: H4 1.085, H5 1.091, C8 1.506, H18 1.090
C15: H7 1.094, C8 1.514, C16 1.518, H17 1.097
C16: C2 1.508, N10 1.458, H14 1.096, C15 1.518

Double bond: O6=C8

SMILES: CC(=O)C[C@H](N)CF

Atoms in the order of the SMILES: C11, C8, O6, C15, C16, N10, C2, F1